Computed isomers (isolated molecules, 298.15 K)

C5H7ClO (±0.17 kcal/mol)

isomer	relative enthalpy (kcal/mol)
Cl/C=C/C[C@H]1CO1	0.7
Cl/C=C\C[C@H]1CO1	0.0

C11H13NO3 (±0.7 kcal/mol)

isomer	relative enthalpy (kcal/mol)
O=[N+]([O-])c1ccc(C[C@H](O)C2CC2)cc1	105.2
O=CC[C@H](Cc1ccccc1)C[N+](=O)[O-]	89.0
N#CCC[C@H](O)[C@@H](O)Oc1ccccc1	34.1
O=C(O)N1CCO[C@H](c2ccccc2)C1	15.5
CC(=O)OCCc1cccc(C(N)=O)c1	0.0

C6H8O3 (±0.19 kcal/mol)

isomer	relative enthalpy (kcal/mol)
C=C[C@H](C=O)O/C=C/O	4.6
C=C[C@H](C=O)O/C=C\O	0.0

C13H15NO4 (±0.8 kcal/mol)

isomer	relative enthalpy (kcal/mol)
C=C[C@H](OC)OC/C=C/c1ccc([N+](=O)[O-])cc1	109.0
CC(C)C(=O)CCC(=O)c1ccc([N+](=O)[O-])cc1	60.7
COc1ccc(/C(O)=C/C(=O)CNC(C)=O)cc1	0.0

C15H25BrN3OP (±0.3 kcal/mol)

isomer	relative enthalpy (kcal/mol)
CN[C@H]1NCc2cc([P@](C)CC(C)C)cc([C@H](N)Br)c2O1	1.9
CN[C@H]1NCc2cc([P@@](C)CC(C)C)cc([C@H](N)Br)c2O1	1.6
CN[C@H]1NCc2cc([P@](C)CC(C)C)cc([C@@H](N)Br)c2O1	1.2
CN[C@H]1NCc2cc([P@@](C)CC(C)C)cc([C@@H](N)Br)c2O1	0.0

C11H17N3O4 (±0.3 kcal/mol)

isomer	relative enthalpy (kcal/mol)
CC(=O)N[C@H]1C[C@H](Oc2coc(CO)c2)[C@@H]1NN	3.0
CC(=O)N[C@H]1C[C@@H](Oc2coc(CO)c2)[C@H]1NN	1.0
CC(=O)N[C@H]1C[C@H](Oc2coc(CO)c2)[C@H]1NN	0.5
CC(=O)N[C@H]1C[C@@H](Oc2coc(CO)c2)[C@@H]1NN	0.0

C5H7ClO2 (±0.18 kcal/mol)

isomer	relative enthalpy (kcal/mol)
C#CC[C@H](O)[C@H](O)Cl	0.2
C#CC[C@H](O)[C@@H](O)Cl	0.0

C14H21F2N3O (±0.9 kcal/mol)

isomer	relative enthalpy (kcal/mol)
Cc1ncc(C[C@H]2CCC[C@@H](NO)CC2)c(C(F)F)n1	29.6
CC(=O)[C@H]1NC[C@H](C(F)F)N[C@]2(C#N)CCCCC[C@@H]12	8.9
C[C@H]1CO[C@H](Cc2cn[nH]n2)[C@H]2CC[C@H](C(F)F)C[C@@H]21	2.8
NC[C@H]1[C@H](C(F)F)CN(CCCc2ccncc2)[C@H]1O	0.0